**Tautomeric equilibria (computed, gas phase, 298.15 K, machine-learned potential, ±0.4 kcal/mol)**

{"tautomer_a": "O=[N+]([O-])C1=C(O)OCC1", "tautomer_b": "O=C1OCCC1[N+](=O)[O-]", "delta_h_a_to_b_kcal_per_mol": -9.6, "delta_g_a_to_b_kcal_per_mol": -9.9}
{"tautomer_a": "O=C1OCCC1=[N+]([O-])O", "tautomer_b": "O=C1OCCC1[N+](=O)[O-]", "delta_h_a_to_b_kcal_per_mol": -4.5, "delta_g_a_to_b_kcal_per_mol": -4.6}
{"tautomer_a": "CC(O)=CC(=O)C(F)F", "tautomer_b": "CC(=O)CC(=O)C(F)F", "delta_h_a_to_b_kcal_per_mol": 4.4, "delta_g_a_to_b_kcal_per_mol": 3.4}
{"tautomer_a": "C=C(O)CC(=O)C(F)F", "tautomer_b": "CC(=O)CC(=O)C(F)F", "delta_h_a_to_b_kcal_per_mol": -11.2, "delta_g_a_to_b_kcal_per_mol": -12.0}
{"tautomer_a": "CC(=O)CC(O)=C(F)F", "tautomer_b": "CC(=O)CC(=O)C(F)F", "delta_h_a_to_b_kcal_per_mol": -13.1, "delta_g_a_to_b_kcal_per_mol": -13.6}
{"tautomer_a": "C=C(O)CC(O)=C(F)F", "tautomer_b": "CC(=O)CC(=O)C(F)F", "delta_h_a_to_b_kcal_per_mol": -25.7, "delta_g_a_to_b_kcal_per_mol": -26.8}
{"tautomer_a": "NCC1CCC(=CO)C1", "tautomer_b": "NCC1CCC(C=O)C1", "delta_h_a_to_b_kcal_per_mol": -7.5, "delta_g_a_to_b_kcal_per_mol": -6.7}
{"tautomer_a": "CN(C)CCN=O", "tautomer_b": "CN(C)CC=NO", "delta_h_a_to_b_kcal_per_mol": -15.8, "delta_g_a_to_b_kcal_per_mol": -15.7}
{"tautomer_a": "C#CCC(F)OC(=C)O", "tautomer_b": "C#CCC(F)OC(C)=O", "delta_h_a_to_b_kcal_per_mol": -25.8, "delta_g_a_to_b_kcal_per_mol": -26.3}
{"tautomer_a": "OC(C=CCF)=CS", "tautomer_b": "O=C(C=CCF)CS", "delta_h_a_to_b_kcal_per_mol": -7.0, "delta_g_a_to_b_kcal_per_mol": -7.2}
{"tautomer_a": "OC(C=S)C=CCF", "tautomer_b": "O=C(C=CCF)CS", "delta_h_a_to_b_kcal_per_mol": -14.6, "delta_g_a_to_b_kcal_per_mol": -15.4}
{"tautomer_a": "C#CCOC(O)=CCl", "tautomer_b": "C#CCOC(=O)CCl", "delta_h_a_to_b_kcal_per_mol": -22.5, "delta_g_a_to_b_kcal_per_mol": -23.2}
{"tautomer_a": "C=C(O)COCCC", "tautomer_b": "CCCOCC(C)=O", "delta_h_a_to_b_kcal_per_mol": -9.9, "delta_g_a_to_b_kcal_per_mol": -11.1}
{"tautomer_a": "CCCOC=C(C)O", "tautomer_b": "CCCOCC(C)=O", "delta_h_a_to_b_kcal_per_mol": -7.1, "delta_g_a_to_b_kcal_per_mol": -7.7}
{"tautomer_a": "NCCOC(O)C(=O)O", "tautomer_b": "NCCOC(=O)C(O)O", "delta_h_a_to_b_kcal_per_mol": -1.1, "delta_g_a_to_b_kcal_per_mol": -1.8}
{"tautomer_a": "NCCOC(O)=C(O)O", "tautomer_b": "NCCOC(=O)C(O)O", "delta_h_a_to_b_kcal_per_mol": -26.1, "delta_g_a_to_b_kcal_per_mol": -25.5}
{"tautomer_a": "CC(C=O)C1CC1", "tautomer_b": "CC(=CO)C1CC1", "delta_h_a_to_b_kcal_per_mol": 6.5, "delta_g_a_to_b_kcal_per_mol": 7.0}
{"tautomer_a": "OC1=C(S)CC(S)O1", "tautomer_b": "O=C1OC(S)CC1S", "delta_h_a_to_b_kcal_per_mol": -19.3, "delta_g_a_to_b_kcal_per_mol": -19.4}
{"tautomer_a": "OC1OC(S)CC1=S", "tautomer_b": "O=C1OC(S)CC1S", "delta_h_a_to_b_kcal_per_mol": -22.9, "delta_g_a_to_b_kcal_per_mol": -23.5}
{"tautomer_a": "OC1OC(S)C=C1S", "tautomer_b": "O=C1OC(S)CC1S", "delta_h_a_to_b_kcal_per_mol": -20.4, "delta_g_a_to_b_kcal_per_mol": -20.1}
{"tautomer_a": "C=CC=CC(O)=C1CC1", "tautomer_b": "C=CC=CC(=O)C1CC1", "delta_h_a_to_b_kcal_per_mol": -20.6, "delta_g_a_to_b_kcal_per_mol": -20.4}